A relaxed molecule, computed positions (Å). Atoms in the order of the SMILES, hydrogens last

## C[C@@H]1[C@@H]2CCC[C@H]12

19
C[C@@H]1[C@@H]2CCC[C@H]12
C 0.212 0.882 1.761
C -0.373 1.287 0.433
C -1.146 0.369 -0.478
C -1.036 -1.131 -0.294
C 0.464 -1.483 -0.382
C 1.178 -0.254 -0.986
C 0.202 0.903 -0.905
H 1.015 1.561 2.045
H 0.622 -0.124 1.753
H -0.548 0.920 2.541
H -0.771 2.295 0.443
H -2.053 0.757 -0.920
H -1.474 -1.472 0.647
H -1.589 -1.619 -1.097
H 0.622 -2.368 -0.997
H 0.863 -1.718 0.601
H 2.118 -0.045 -0.473
H 1.420 -0.431 -2.034
H 0.273 1.676 -1.657